## Electron affinities of radicals (calculated, gas phase, 298.15 K, machine-learned potential, ±2 kJ/mol)

radical,anion,electron affinity (kJ/mol)
CC(C)C(C)[N]C(=O)c1ccccc1,CC(C)C(C)[N-]C(=O)c1ccccc1,287